## Bonds broken and formed, calculated (gas phase, 298.15 K, bond dissociation enthalpies in kJ/mol, ±2 kJ/mol)

COC(=O)c1ccsn1 + N -> CON + O=Cc1ccsn1; broken O-C in COC(=O)c1ccsn1 421.8, N-H in N 448.6; formed O-N in CON 231.3, C-H in O=Cc1ccsn1 389.4; ΔH 870.4 - 620.7 = 249.7 kJ/mol

COC(=O)c1cnns1 + Cl -> COC(=O)Cl + c1csnn1; broken C-C in COC(=O)c1cnns1 462.2, Cl-H in Cl 431.1; formed C-Cl in COC(=O)Cl 359.7, C-H in c1csnn1 497.8; ΔH 893.3 - 857.5 = 35.8 kJ/mol

COC(=O)c1cnsc1 + N -> NC(=O)c1cnsc1 + CO; broken C-O in COC(=O)c1cnsc1 423.1, N-H in N 448.6; formed C-N in NC(=O)c1cnsc1 413.0, O-H in CO 438.1; ΔH 871.7 - 851.1 = 20.6 kJ/mol

COC(=O)c1ncsn1 + OO -> COO + O=C(O)c1ncsn1; broken O-C in COC(=O)c1ncsn1 420.6, O-O in OO 209.5; formed O-O in COO 184.3, C-O in O=C(O)c1ncsn1 458.8; ΔH 630.1 - 643.1 = -13.0 kJ/mol

COC(=O)c1nnco1 + O -> COC(=O)O + c1nnco1; broken C-C in COC(=O)c1nnco1 459.5, O-H in O 496.4; formed C-O in COC(=O)O 468.3, C-H in c1nnco1 507.6; ΔH 955.9 - 975.9 = -20.0 kJ/mol